## Calculated conformers (isolated molecules, atoms numbered as in the SMILES, hydrogens last, machine-learned potential, ±0.1 kcal/mol)

### COc1ccc(/C=C/OCCC#N)cc1

| conformer | shape | ΔE (kcal/mol) |
| --- | --- | --- |
| 1 | C1-O2-C3-C4 178°; C5-C6-C7-C8 150°; C7-C8-O9-C10 -2°; C8-O9-C10-C11 -179°; O9-C10-C11-C12 178° | 0.00 |
| 2 | C1-O2-C3-C4 0°; C5-C6-C7-C8 -30°; C7-C8-O9-C10 -3°; C8-O9-C10-C11 -178°; O9-C10-C11-C12 65° | 0.46 |
| 3 | C1-O2-C3-C4 -179°; C5-C6-C7-C8 -22°; C7-C8-O9-C10 -3°; C8-O9-C10-C11 -78°; O9-C10-C11-C12 179° | 0.88 |
| 4 | C1-O2-C3-C4 180°; C5-C6-C7-C8 -153°; C7-C8-O9-C10 -1°; C8-O9-C10-C11 -80°; O9-C10-C11-C12 177° | 0.96 |
| 5 | C1-O2-C3-C4 180°; C5-C6-C7-C8 0°; C7-C8-O9-C10 178°; C8-O9-C10-C11 180°; O9-C10-C11-C12 180° | 1.70 |

### COc1ccc(/C=C\OCCC#N)cc1

| conformer | shape | ΔE (kcal/mol) |
| --- | --- | --- |
| 1 | C1-O2-C3-C4 179°; C5-C6-C7-C8 6°; C7-C8-O9-C10 157°; C8-O9-C10-C11 -78°; O9-C10-C11-C12 -180° | 0.00 |
| 2 | C1-O2-C3-C4 2°; C5-C6-C7-C8 7°; C7-C8-O9-C10 158°; C8-O9-C10-C11 -78°; O9-C10-C11-C12 -179° | 0.00 |
| 3 | C1-O2-C3-C4 1°; C5-C6-C7-C8 0°; C7-C8-O9-C10 179°; C8-O9-C10-C11 -180°; O9-C10-C11-C12 -180° | 0.10 |
| 4 | C1-O2-C3-C4 180°; C5-C6-C7-C8 -4°; C7-C8-O9-C10 155°; C8-O9-C10-C11 -78°; O9-C10-C11-C12 -62° | 0.57 |

### CS[C@H]1[C@H](OCN)CCC[C@H]1C(F)F

| conformer | shape | ΔE (kcal/mol) |
| --- | --- | --- |
| 1 | C1-S2-C3-C4 96°; C3-C4-O5-C6 84°; C4-O5-C6-N7 178°; O5-C6-N7-H22 -57°; C10-C11-C12-F13 179°; S2 on C3 axial; O5 on C4 axial; C12 on C11 equatorial | 0.00 |
| 2 | C1-S2-C3-C4 94°; C3-C4-O5-C6 107°; C4-O5-C6-N7 -64°; O5-C6-N7-H22 162°; C10-C11-C12-F13 180°; S2 on C3 axial; O5 on C4 axial; C12 on C11 equatorial | 1.13 |
| 3 | C1-S2-C3-C4 142°; C3-C4-O5-C6 155°; C4-O5-C6-N7 -178°; O5-C6-N7-H22 -62°; C10-C11-C12-F13 57°; S2 on C3 axial; O5 on C4 axial; C12 on C11 equatorial | 2.40 |
| 4 | C1-S2-C3-C4 81°; C3-C4-O5-C6 168°; C4-O5-C6-N7 -167°; O5-C6-N7-H22 -62°; C10-C11-C12-F13 172°; S2 on C3 axial; O5 on C4 axial; C12 on C11 equatorial | 3.33 |
| 5 | C1-S2-C3-C4 74°; C3-C4-O5-C6 110°; C4-O5-C6-N7 -65°; O5-C6-N7-H22 159°; C10-C11-C12-F13 -77°; S2 on C3 axial; O5 on C4 axial; C12 on C11 equatorial | 3.89 |

### CS[C@H]1[C@@H](OCN)CCC[C@@H]1C(F)F

| conformer | shape | ΔE (kcal/mol) |
| --- | --- | --- |
| 1 | C1-S2-C3-C4 135°; C3-C4-O5-C6 -148°; C4-O5-C6-N7 177°; O5-C6-N7-H22 61°; C10-C11-C12-F13 56°; S2 on C3 equatorial; O5 on C4 axial; C12 on C11 equatorial | 0.00 |
| 2 | C1-S2-C3-C4 -83°; C3-C4-O5-C6 -122°; C4-O5-C6-N7 -72°; O5-C6-N7-H22 68°; C10-C11-C12-F13 59°; S2 on C3 equatorial; O5 on C4 axial; C12 on C11 equatorial | 0.97 |
| 3 | C1-S2-C3-C4 83°; C3-C4-O5-C6 -118°; C4-O5-C6-N7 -74°; O5-C6-N7-H22 66°; C10-C11-C12-F13 56°; S2 on C3 equatorial; O5 on C4 axial; C12 on C11 equatorial | 1.18 |
| 4 | C1-S2-C3-C4 83°; C3-C4-O5-C6 -118°; C4-O5-C6-N7 -65°; O5-C6-N7-H22 -79°; C10-C11-C12-F13 -62°; S2 on C3 equatorial; O5 on C4 axial; C12 on C11 equatorial | 2.09 |
| 5 | C1-S2-C3-C4 82°; C3-C4-O5-C6 -82°; C4-O5-C6-N7 -176°; O5-C6-N7-H22 -63°; C10-C11-C12-F13 -65°; S2 on C3 axial; O5 on C4 equatorial; C12 on C11 axial | 3.51 |

### O=C(O)c1cccc(NCCl)c1

| conformer | shape | ΔE (kcal/mol) |
| --- | --- | --- |
| 1 | O1-C2-O3-H13 0°; O1-C2-C4-C5 180°; C7-C8-N9-C10 -9°; C8-N9-C10-Cl11 -68° | 0.00 |
| 2 | O1-C2-O3-H13 0°; O1-C2-C4-C5 177°; C7-C8-N9-C10 168°; C8-N9-C10-Cl11 -67° | 0.17 |
| 3 | O1-C2-O3-H13 0°; O1-C2-C4-C5 1°; C7-C8-N9-C10 -11°; C8-N9-C10-Cl11 -67° | 0.23 |
| 4 | O1-C2-O3-H13 1°; O1-C2-C4-C5 2°; C7-C8-N9-C10 -170°; C8-N9-C10-Cl11 67° | 0.26 |

### O=CN(Cc1ccncc1)Cc1ccc(F)cc1

| conformer | shape | ΔE (kcal/mol) |
| --- | --- | --- |
| 1 | O1-C2-N3-C4 -171°; C2-N3-C4-C5 -127°; N3-C4-C5-C6 40°; C2-N3-C11-C12 -102°; N3-C11-C12-C13 71° | 0.00 |
| 2 | O1-C2-N3-C4 -1°; C2-N3-C4-C5 -112°; N3-C4-C5-C6 -120°; C2-N3-C11-C12 -127°; N3-C11-C12-C13 -122° | 0.01 |
| 3 | O1-C2-N3-C4 -171°; C2-N3-C4-C5 -129°; N3-C4-C5-C6 51°; C2-N3-C11-C12 -103°; N3-C11-C12-C13 69° | 0.04 |
| 4 | O1-C2-N3-C4 -176°; C2-N3-C4-C5 109°; N3-C4-C5-C6 136°; C2-N3-C11-C12 -94°; N3-C11-C12-C13 71° | 0.15 |
| 5 | O1-C2-N3-C4 177°; C2-N3-C4-C5 -96°; N3-C4-C5-C6 59°; C2-N3-C11-C12 124°; N3-C11-C12-C13 -62° | 1.19 |